Computed reaction enthalpies from bond strengths (gas phase, 298.15 K, bond dissociation enthalpies in kcal/mol, from a machine-learned potential, ±0.5 kcal/mol)

O=C(CCl)CC1CC1 + hydrogen fluoride (F) -> O=C(CC1CC1)C(F)Cl + hydrogen ([H][H]); broken C-H in O=C(CCl)CC1CC1 90.7, F-H in hydrogen fluoride (F) 136.3; formed C-F in O=C(CC1CC1)C(F)Cl 102.5, H-H in hydrogen ([H][H]) 104.1; ΔH 227.0 - 206.6 = 20.4 kcal/mol